Proton affinities, calculated (isolated molecules, 298.15 K, from a machine-learned potential, ±0.6 kcal/mol):

CS(=O)(=O)c1ccc2ccc(C3CC3)cc2n1

ion formed,atom,proton affinity (kcal/mol)
CS(=O)(=O)c1ccc2ccc(C3CC3)cc2[nH+]1,N,225.3
CS(=O)(=[OH+])c1ccc2ccc(C3CC3)cc2n1,O,208.0

CS(=O)(=O)c1ccc2ccc(C3CC3)nc2c1

ion formed,atom,proton affinity (kcal/mol)
CS(=O)(=O)c1ccc2ccc(C3CC3)[nH+]c2c1,N,226.2
CS(=O)(=[OH+])c1ccc2ccc(C3CC3)nc2c1,O,201.5

CS(=O)(=O)c1ccc2ccc(C=O)cc2n1

ion formed,atom,proton affinity (kcal/mol)
CS(=O)(=O)c1ccc2ccc(C=O)cc2[nH+]1,N,215.5
CS(=O)(=[OH+])c1ccc2ccc(C=O)cc2n1,O,200.1
CS(=O)(=O)c1ccc2ccc(C=[OH+])cc2n1,O,195.9

CS(=O)(=O)c1ccc2ccc(C=O)nc2c1

ion formed,atom,proton affinity (kcal/mol)
CS(=O)(=O)c1ccc2ccc(C=O)[nH+]c2c1,N,216.6
CS(=O)(=O)c1ccc2ccc(C=[OH+])nc2c1,O,198.6
CS(=O)(=[OH+])c1ccc2ccc(C=O)nc2c1,O,195.6